## Conformers, calculated (gas phase, atoms numbered as in the SMILES, hydrogens last, ±0.4 kJ/mol)

### CS(=O)(=O)C/N=C\CC=O

conformer: shape | ΔE (kJ/mol)
1: C1-S2-C5-N6 -56°; S2-C5-N6-C7 -93°; N6-C7-C8-C9 -176°; C7-C8-C9-O10 3° | 0.00
2: C1-S2-C5-N6 -58°; S2-C5-N6-C7 -87°; N6-C7-C8-C9 121°; C7-C8-C9-O10 74° | 0.22
3: C1-S2-C5-N6 56°; S2-C5-N6-C7 94°; N6-C7-C8-C9 75°; C7-C8-C9-O10 -15° | 1.13
4: C1-S2-C5-N6 53°; S2-C5-N6-C7 83°; N6-C7-C8-C9 -115°; C7-C8-C9-O10 -30° | 1.23

### O=C(/C=N/O)N(O)c1nnc(/C=N/O)o1

1: O1-C2-C3-N4 -152°; C3-N4-O5-H17 -180°; O1-C2-N6-O7 -3°; C2-N6-O7-H18 -2°; C2-N6-C8-N9 34°; hydrogen bond O7-H···O1 1.91 Å | 0.00
2: O1-C2-C3-N4 3°; C3-N4-O5-H17 -180°; O1-C2-N6-O7 -1°; C2-N6-O7-H18 1°; C2-N6-C8-N9 10°; hydrogen bond O7-H···O1 1.85 Å | 2.12
3: O1-C2-C3-N4 -11°; C3-N4-O5-H17 179°; O1-C2-N6-O7 3°; C2-N6-O7-H18 -1°; C2-N6-C8-N9 -9°; hydrogen bond O7-H···O1 1.86 Å | 12.62
4: O1-C2-C3-N4 -16°; C3-N4-O5-H17 180°; O1-C2-N6-O7 0°; C2-N6-O7-H18 1°; C2-N6-C8-N9 -177°; hydrogen bond O7-H···O1 1.84 Å | 13.05

### O=C(/C=N/O)N(O)c1nnc(/C=N\O)o1

1: O1-C2-C3-N4 156°; C3-N4-O5-H17 179°; O1-C2-N6-O7 3°; C2-N6-O7-H18 2°; C2-N6-C8-N9 -37°; hydrogen bond O7-H···O1 1.91 Å; hydrogen bond O14-H···N10 1.82 Å | 0.00
2: O1-C2-C3-N4 -155°; C3-N4-O5-H17 -180°; O1-C2-N6-O7 -3°; C2-N6-O7-H18 -2°; C2-N6-C8-N9 41°; hydrogen bond O7-H···O1 1.91 Å | 3.48
3: O1-C2-C3-N4 4°; C3-N4-O5-H17 -180°; O1-C2-N6-O7 -1°; C2-N6-O7-H18 0°; C2-N6-C8-N9 8°; hydrogen bond O7-H···O1 1.84 Å | 5.54
4: O1-C2-C3-N4 5°; C3-N4-O5-H17 -180°; O1-C2-N6-O7 -1°; C2-N6-O7-H18 1°; C2-N6-C8-N9 8°; hydrogen bond O7-H···O1 1.84 Å | 10.89

### O=C(/C=N\O)N(O)c1nnc(/C=N/O)o1

1: O1-C2-C3-N4 132°; C3-N4-O5-H17 -178°; O1-C2-N6-O7 2°; C2-N6-O7-H18 -1°; C2-N6-C8-N9 -33°; hydrogen bond O7-H···O1 1.92 Å | 0.00
2: O1-C2-C3-N4 -122°; C3-N4-O5-H17 178°; O1-C2-N6-O7 6°; C2-N6-O7-H18 -2°; C2-N6-C8-N9 -146°; hydrogen bond O7-H···O1 1.91 Å | 6.88
3: O1-C2-C3-N4 -112°; C3-N4-O5-H17 176°; O1-C2-N6-O7 177°; C2-N6-O7-H18 -73°; C2-N6-C8-N9 131°; hydrogen bond O7-H···O5 2.00 Å | 7.75

### O=[N+]([O-])CNc1cccc(F)c1

1: O1-N2-C4-N5 29°; N2-C4-N5-C6 66°; C4-N5-C6-C7 12° | 0.00
2: O1-N2-C4-N5 28°; N2-C4-N5-C6 66°; C4-N5-C6-C7 -169° | 0.34
3: O1-N2-C4-N5 158°; N2-C4-N5-C6 169°; C4-N5-C6-C7 -163° | 17.11

### OB(O)C#CCc1ccccc1

1: H13-O1-B2-O3 -180°; O1-B2-O3-H14 0°; C5-C6-C7-C8 86° | 0.00
2: H13-O1-B2-O3 -180°; O1-B2-O3-H14 0°; C5-C6-C7-C8 96° | 0.89
3: H13-O1-B2-O3 180°; O1-B2-O3-H14 0°; C5-C6-C7-C8 81° | 1.51
4: H13-O1-B2-O3 180°; O1-B2-O3-H14 -180°; C5-C6-C7-C8 -89° | 3.21
5: H13-O1-B2-O3 0°; O1-B2-O3-H14 0°; C5-C6-C7-C8 80° | 18.56